Computed conformers of C[C@H]1CN[C@@H](C(=O)Oc2scc3nccnc23)C1 (gas phase, atoms numbered as in the SMILES, hydrogens last, from a machine-learned potential, ±0.4 kJ/mol):

conformer,shape,relative energy (kJ/mol)
1,N4-C5-C6-O7 5°; C5-C6-O8-C9 -166°; C6-O8-C9-S10 -111°,0.00
2,N4-C5-C6-O7 14°; C5-C6-O8-C9 -165°; C6-O8-C9-S10 -110°; hydrogen bond N4-H···O7 2.24 Å,0.73
3,N4-C5-C6-O7 4°; C5-C6-O8-C9 174°; C6-O8-C9-S10 107°,3.13
4,N4-C5-C6-O7 3°; C5-C6-O8-C9 174°; C6-O8-C9-S10 106°,3.14
5,N4-C5-C6-O7 5°; C5-C6-O8-C9 176°; C6-O8-C9-S10 102°; hydrogen bond N4-H···O7 2.23 Å,5.27